**Electron affinities of radicals, computed (gas phase, 298.15 K, ±2 kJ/mol)**

radical: anion, electron affinity (kJ/mol)
- N#C[C](Cl)Cc1ccco1: N#C[C-](Cl)Cc1ccco1, 190.3